Acidities (computed, gas phase, 298.15 K, machine-learned potential, ±2 kJ/mol):

CC(=O)c1ccc2ccc(F)nc2c1

| ion formed | atom | deprotonation enthalpy (kJ/mol) |
| --- | --- | --- |
| [CH2-]C(=O)c1ccc2ccc(F)nc2c1 | C | 1494.0 |

COCNC(=O)CC=O

| ion formed | atom | deprotonation enthalpy (kJ/mol) |
| --- | --- | --- |
| COCNC(=O)[CH-]C=O | C | 1394.9 |
| COC[N-]C(=O)CC=O | N | 1455.7 |

COc1cc(C#N)n[nH]1

| ion formed | atom | deprotonation enthalpy (kJ/mol) |
| --- | --- | --- |
| COc1cc(C#N)n[n-]1 | N | 1392.2 |

COc1cccc(SCC2CCNC2)c1

| ion formed | atom | deprotonation enthalpy (kJ/mol) |
| --- | --- | --- |
| COc1cccc(SCC2CC[N-]C2)c1 | N | 1601.9 |